## Conformers (computed, gas phase, atoms numbered as in the SMILES, hydrogens last, ±0.4 kJ/mol)

### CC#CC[C@H](C)OC(=O)CC(C)=O

conformer	shape	energy above the lowest (kJ/mol)
1	C3-C4-C5-C6 60°; C4-C5-O7-C8 -75°; C5-O7-C8-O9 -2°; O7-C8-C10-C11 -74°; C8-C10-C11-C12 -38°	0.0
2	C3-C4-C5-C6 -178°; C4-C5-O7-C8 -151°; C5-O7-C8-O9 -3°; O7-C8-C10-C11 -72°; C8-C10-C11-C12 -35°	1.1
3	C3-C4-C5-C6 -65°; C4-C5-O7-C8 -80°; C5-O7-C8-O9 -6°; O7-C8-C10-C11 -81°; C8-C10-C11-C12 177°	2.8
4	C3-C4-C5-C6 60°; C4-C5-O7-C8 -76°; C5-O7-C8-O9 -2°; O7-C8-C10-C11 174°; C8-C10-C11-C12 70°	4.7

### N#Cc1cccc(C(=O)CC2CC2)c1

conformer	shape	energy above the lowest (kJ/mol)
1	C6-C7-C8-O9 0°; C7-C8-C10-C11 176°; C8-C10-C11-C12 -89°	0.0
2	C6-C7-C8-O9 -5°; C7-C8-C10-C11 -73°; C8-C10-C11-C12 -75°	0.2
3	C6-C7-C8-O9 -178°; C7-C8-C10-C11 176°; C8-C10-C11-C12 -157°	1.4
4	C6-C7-C8-O9 -173°; C7-C8-C10-C11 73°; C8-C10-C11-C12 145°	1.7
5	C6-C7-C8-O9 -176°; C7-C8-C10-C11 75°; C8-C10-C11-C12 76°	1.8

### C[C@H]1CCC=C1CO

conformer	shape	energy above the lowest (kJ/mol)
1	C5-C6-C7-O8 -120°; C6-C7-O8-H20 57°	0.0
2	C5-C6-C7-O8 -121°; C6-C7-O8-H20 56°	1.2
3	C5-C6-C7-O8 -7°; C6-C7-O8-H20 -55°	3.1
4	C5-C6-C7-O8 -2°; C6-C7-O8-H20 176°	5.2
5	C5-C6-C7-O8 -128°; C6-C7-O8-H20 -174°	5.6

### CC(=O)O[C@H]1C[C@@H](C(N)=O)CO1

conformer	shape	energy above the lowest (kJ/mol)
1	C1-C2-O4-C5 -171°; C2-O4-C5-C6 72°; C6-C7-C8-N9 -167°; C7-C8-N9-H20 -180°	0.0
2	C1-C2-O4-C5 -178°; C2-O4-C5-C6 75°; C6-C7-C8-N9 -138°; C7-C8-N9-H20 177°	1.4
3	C1-C2-O4-C5 179°; C2-O4-C5-C6 80°; C6-C7-C8-N9 86°; C7-C8-N9-H20 -172°	3.1
4	C1-C2-O4-C5 -179°; C2-O4-C5-C6 77°; C6-C7-C8-N9 -46°; C7-C8-N9-H20 -9°	3.3
5	C1-C2-O4-C5 -176°; C2-O4-C5-C6 -61°; C6-C7-C8-N9 49°; C7-C8-N9-H20 -6°; hydrogen bond N9-H···O3 1.94 Å	9.4